Isomers, calculated (gas phase, 298.15 K)

C10H11NO (±0.2 kcal/mol):

isomer	ΔH relative to the lowest isomer listed (kcal/mol)
CC(=O)[C@H]1C=C[C@@H](CC#N)C=C1	0.0
CC(=O)[C@H]1C=C[C@H](CC#N)C=C1	0.6

C12H17F2N5O2 (±0.9 kcal/mol):

isomer	ΔH relative to the lowest isomer listed (kcal/mol)
C[C@@H](O[C@@H]1NCCCN1C(F)F)C(=O)Nc1cccnn1	0.0
CC(C)C[C@@H](O)c1cc(N[C@H](c2nnno2)C(F)F)c[nH]1	38.4

C17H24N2O (±0.3 kcal/mol):

isomer	ΔH relative to the lowest isomer listed (kcal/mol)
CCc1cccc(C(=O)N[C@@H]2C[C@@H]3CCCN[C@@H]3C2)c1	0.0
CCc1cccc(C(=O)N[C@@H]2C[C@H]3CCCN[C@H]3C2)c1	2.7
CCc1cccc(C(=O)N[C@@H]2C[C@@H]3CCCN[C@H]3C2)c1	3.2
CCc1cccc(C(=O)N[C@@H]2C[C@H]3CCCN[C@@H]3C2)c1	4.0

C12H22N2S (±0.2 kcal/mol):

isomer	ΔH relative to the lowest isomer listed (kcal/mol)
C1CC[C@@H]2SCC[C@H]3CCN[C@@H]3[C@@H]2NC1	0.0
C1CC[C@@H]2SCC[C@@H]3CCN[C@H]3[C@@H]2NC1	0.0
C1CC[C@@H]2SCC[C@H]3CCN[C@@H]3[C@H]2NC1	1.4
C1CC[C@@H]2SCC[C@@H]3CCN[C@@H]3[C@@H]2NC1	4.9